Calculated bond dissociation enthalpies of O=C(O)Cc1ccc(F)cc1 (isolated molecules, 298.15 K, ±2 kJ/mol)

| bond | radicals formed | bond dissociation enthalpy (kJ/mol) |
| --- | --- | --- |
| C-O | O=[C]Cc1ccc(F)cc1 + [OH] | 455.9 |
| C-C | O=[C]O + [CH2]c1ccc(F)cc1 | 332.9 |
| C-C | [CH2]C(=O)O + Fc1cc[c]cc1 | 412.6 |
| C-F | O=C(O)Cc1cc[c]cc1 + [F] | 529.7 |
| O-H | [O]C(=O)Cc1ccc(F)cc1 + [H] | 457.2 |
| C-H | O=C(O)[CH]c1ccc(F)cc1 + [H] | 349.8 |
| C-H | O=C(O)Cc1[c]cc(F)cc1 + [H] | 472.9 |
| C-H | O=C(O)Cc1c[c]c(F)cc1 + [H] | 482.4 |